A relaxed molecule, computed positions (Å). Atoms in the order of the SMILES, hydrogens last

**O/C(=C/Cl)CC1CC1**

Double bond: C2=C3

17
O/C(=C/Cl)CC1CC1
O 0.800 -1.989 -1.184
C -0.277 -1.167 -0.999
C -1.063 -0.807 -2.017
Cl -2.421 0.243 -1.837
C -0.403 -0.744 0.424
C 0.697 0.215 0.816
C 0.445 1.197 1.920
C 0.528 1.671 0.492
H 0.889 -2.196 -2.118
H -0.901 -1.147 -3.029
H -0.361 -1.639 1.048
H -1.372 -0.273 0.578
H 1.698 -0.184 0.740
H 1.262 1.439 2.583
H -0.530 1.184 2.385
H 1.400 2.232 0.195
H -0.392 1.963 0.008